Acidities (computed, gas phase, 298.15 K, from a machine-learned potential, ±0.5 kcal/mol):

OCCc1ncc[nH]1

ion formed: atom | deprotonation enthalpy (kcal/mol)
- OCCc1ncc[n-]1: N | 342.3

C=CC1CC(=O)OC1=O

- C=C[C-]1CC(=O)OC1=O: C | 334.1
- C=CC1[CH-]C(=O)OC1=O: C | 347.2

OC([SiH3])S

- OC([SiH3])[S-]: S | 340.1